## Computed bonds broken and formed (gas phase, 298.15 K, bond dissociation enthalpies in kcal/mol, machine-learned potential, ±0.5 kcal/mol)

C=C(C)C(=O)CC(=O)O + [H][H] (hydrogen) -> O=CCC(=O)O + C=CC (propene): ΔH 1.4 kcal/mol
  broken: C-C in C=C(C)C(=O)CC(=O)O 95.1, H-H in [H][H] (hydrogen) 104.1
  formed: C-H in O=CCC(=O)O 90.2, C-H in C=CC (propene) 107.6

COC(=O)CCCC#N + C (methane) -> CCCC#N + COC(C)=O (methyl acetate): ΔH 3.2 kcal/mol
  broken: C-C in COC(=O)CCCC#N 88.3, C-H in C (methane) 104.7
  formed: C-C in CCCC#N 91.3, C-H in COC(C)=O (methyl acetate) 98.5

NCc1cnccc1F + [H][H] (hydrogen) -> N (ammonia) + Cc1cnccc1F: ΔH -19.9 kcal/mol
  broken: N-C in NCc1cnccc1F 73.8, H-H in [H][H] (hydrogen) 104.1
  formed: N-H in N (ammonia) 107.2, C-H in Cc1cnccc1F 90.6

C=CC=CC(=C)C + CCl (chloromethane) -> C (methane) + C=C(C)C=CC=CCl: ΔH -5.6 kcal/mol
  broken: H-C in C=CC=CC(=C)C 111.8, C-Cl in CCl (chloromethane) 83.6
  formed: H-C in C (methane) 104.7, C-Cl in C=C(C)C=CC=CCl 96.3